# Conformers of C=C/C=C/C=C/[S@](C)=O (computed, isolated molecules, atoms numbered as in the SMILES, hydrogens last, from a machine-learned potential, ±0.4 kJ/mol)

| conformer | shape | energy above the lowest (kJ/mol) |
| --- | --- | --- |
| 1 | C1-C2-C3-C4 -180°; C3-C4-C5-C6 180°; C5-C6-S7-C8 118° | 0.0 |
| 2 | C1-C2-C3-C4 180°; C3-C4-C5-C6 -179°; C5-C6-S7-C8 -121° | 6.3 |
| 3 | C1-C2-C3-C4 -179°; C3-C4-C5-C6 -21°; C5-C6-S7-C8 119° | 12.4 |
| 4 | C1-C2-C3-C4 -28°; C3-C4-C5-C6 179°; C5-C6-S7-C8 118° | 13.0 |
| 5 | C1-C2-C3-C4 179°; C3-C4-C5-C6 -24°; C5-C6-S7-C8 -120° | 18.5 |